Calculated positions (Å) and forces (eV/Å, ±0.009), a distorted molecule. Atoms in the order of the SMILES, hydrogens last

OCc1ccc(C2CC2)cc1

Energy above the relaxed shape: 2.322 eV

| atom | x (Å) | y (Å) | z (Å) | Fx (eV/Å) | Fy (eV/Å) | Fz (eV/Å) |
| --- | --- | --- | --- | --- | --- | --- |
| O1 | -1.159 | 1.518 | 3.753 | 0.052 | 2.138 | -1.393 |
| C2 | -1.598 | 0.358 | 3.042 | -2.877 | 3.917 | -2.424 |
| C3 | -0.830 | 0.231 | 1.781 | -2.524 | -1.665 | -2.470 |
| C4 | 0.520 | 0.097 | 1.786 | 0.137 | 1.004 | 4.394 |
| C5 | 1.208 | -0.097 | 0.671 | 2.962 | -0.102 | -4.153 |
| C6 | 0.584 | -0.163 | -0.595 | 0.794 | -0.276 | 1.982 |
| C7 | 1.408 | -0.365 | -1.788 | 1.992 | -1.237 | 0.475 |
| C8 | 0.871 | -1.219 | -2.938 | 4.939 | -3.944 | -1.394 |
| C9 | 1.056 | 0.149 | -3.109 | -2.044 | 5.866 | -1.445 |
| C10 | -0.814 | -0.125 | -0.578 | 2.593 | -0.559 | -5.541 |
| C11 | -1.538 | 0.036 | 0.468 | 4.296 | 1.157 | 7.455 |
| H12 | -1.118 | 2.320 | 3.094 | -0.197 | -2.585 | 1.847 |
| H13 | -1.606 | -0.412 | 3.692 | 0.796 | -2.646 | 2.103 |
| H14 | -2.753 | 0.451 | 2.798 | 1.965 | 0.027 | 0.162 |
| H15 | 1.058 | 0.241 | 2.777 | -0.692 | -0.333 | -1.345 |
| H16 | 2.326 | -0.105 | 0.662 | -1.059 | -0.151 | 0.219 |
| H17 | 2.532 | -0.505 | -1.636 | -1.848 | 0.327 | 0.095 |
| H18 | 1.660 | -1.962 | -3.491 | -2.070 | 1.799 | 1.575 |
| H19 | -0.051 | -1.610 | -2.831 | -2.843 | -1.184 | 0.270 |
| H20 | 0.093 | 0.808 | -3.142 | 1.769 | -1.192 | 0.067 |
| H21 | 1.839 | 0.620 | -3.700 | -0.123 | -0.477 | -0.045 |
| H22 | -1.277 | -0.202 | -1.546 | -0.400 | -0.095 | -0.294 |
| H23 | -2.502 | 0.084 | 0.514 | -5.618 | 0.209 | -0.141 |